**Computed vibrations (isolated molecules, harmonic)**

**C=C[C@@H](F)CC1CC1, C7H11F**

Harmonic vibrations (cm^-1): 68, 76, 102, 160, 275, 298, 337, 411, 478, 604, 662, 781, 815, 834, 875, 910, 950, 972, 1007, 1012, 1022, 1048, 1067, 1078, 1139, 1147, 1192, 1204, 1228, 1273, 1288, 1320, 1379, 1387, 1434, 1455, 1470, 1478, 1520, 1699, 3030, 3035, 3081, 3139, 3146, 3156, 3168, 3178, 3227, 3240, 3257
Zero-point energy: 103.1 kcal/mol
Entropy at 298.15 K (vibrations below 60 cm^-1 counted as 60): 382.9 J/(mol K)
Rotational constants (GHz): 5.447, 0.984, 0.928

**O=C(O)Oc1c(O)nc(Oc2onnc2OC(F)(F)F)c(Br)c1Br, C9H2Br2F3N3O7**

Harmonic vibrations (cm^-1): 13, 17, 24, 25, 49, 59, 61, 72, 78, 114, 125, 127, 151, 191, 226, 237, 271, 276, 304, 318, 351, 370, 387, 409, 434, 478, 488, 514, 554, 556, 577, 580, 618, 632, 654, 672, 677, 685, 693, 717, 725, 777, 787, 813, 829, 878, 895, 935, 994, 1007, 1084, 1184, 1213, 1226, 1235, 1248, 1260, 1274, 1325, 1328, 1368, 1406, 1418, 1433, 1457, 1500, 1623, 1658, 1718, 1846, 3792, 3815
Zero-point energy: 82.7 kcal/mol
Entropy at 298.15 K (vibrations below 60 cm^-1 counted as 60): 658.7 J/(mol K)
Rotational constants (GHz): 0.233, 0.116, 0.096

**C=CCC/C(=N/C)c1ccc(C(F)(F)F)cc1, C13H14F3N**

Harmonic vibrations (cm^-1): 4, 25, 48, 54, 72, 100, 117, 130, 150, 188, 228, 240, 262, 305, 350, 380, 402, 410, 428, 445, 500, 538, 575, 586, 610, 638, 646, 679, 722, 770, 797, 854, 858, 862, 929, 938, 956, 981, 995, 1012, 1015, 1034, 1040, 1084, 1094, 1120, 1127, 1142, 1178, 1179, 1206, 1207, 1229, 1240, 1300, 1322, 1325, 1342, 1352, 1358, 1373, 1435, 1439, 1459, 1477, 1490, 1493, 1511, 1554, 1619, 1665, 1693, 1709, 3022, 3032, 3040, 3078, 3097, 3108, 3116, 3137, 3149, 3185, 3194, 3211, 3212, 3233
Zero-point energy: 153.5 kcal/mol
Entropy at 298.15 K (vibrations below 60 cm^-1 counted as 60): 548.9 J/(mol K)
Rotational constants (GHz): 0.833, 0.237, 0.223

**O=C(O)CC(=O)C[C@@H](O)CF, C6H9FO4**

Harmonic vibrations (cm^-1): 30, 36, 48, 102, 116, 162, 174, 234, 293, 396, 409, 438, 486, 515, 535, 541, 633, 656, 667, 842, 874, 904, 944, 959, 1053, 1085, 1105, 1133, 1161, 1166, 1228, 1235, 1253, 1294, 1305, 1370, 1386, 1406, 1418, 1438, 1455, 1476, 1524, 1768, 1817, 3020, 3032, 3066, 3068, 3099, 3131, 3134, 3767, 3787
Zero-point energy: 97.5 kcal/mol
Entropy at 298.15 K (vibrations below 60 cm^-1 counted as 60): 451.5 J/(mol K)
Rotational constants (GHz): 1.790, 0.575, 0.470

**C=C(CO/C=C/Cl)N(C)C, C7H12ClNO**

Harmonic vibrations (cm^-1): 36, 64, 102, 130, 170, 190, 232, 258, 265, 308, 326, 344, 430, 469, 503, 571, 676, 729, 759, 787, 831, 902, 948, 971, 996, 1025, 1054, 1086, 1126, 1174, 1213, 1236, 1271, 1281, 1289, 1340, 1379, 1436, 1445, 1460, 1488, 1495, 1499, 1511, 1527, 1534, 1671, 1677, 2978, 2996, 3022, 3082, 3089, 3098, 3136, 3154, 3179, 3215, 3252, 3270
Zero-point energy: 115.3 kcal/mol
Entropy at 298.15 K (vibrations below 60 cm^-1 counted as 60): 443.4 J/(mol K)
Rotational constants (GHz): 3.212, 0.405, 0.377